Calculated conformers (isolated molecules, atoms numbered as in the SMILES, hydrogens last, from a machine-learned potential, ±0.4 kJ/mol):

C[Si@](CS)(CCCO)c1nnc[nH]1

conformer: shape | ΔE (kJ/mol)
1: C1-Si2-C3-S4 58°; Si2-C3-S4-H19 -41°; C1-Si2-C5-C6 -97°; Si2-C5-C6-C7 64°; C5-C6-C7-O8 -56°; hydrogen bond O8-H···N10 1.88 Å | 0.0
2: C1-Si2-C3-S4 158°; Si2-C3-S4-H19 -54°; C1-Si2-C5-C6 150°; Si2-C5-C6-C7 85°; C5-C6-C7-O8 -61°; hydrogen bond N13-H···O8 1.86 Å | 6.5
3: C1-Si2-C3-S4 66°; Si2-C3-S4-H19 66°; C1-Si2-C5-C6 161°; Si2-C5-C6-C7 58°; C5-C6-C7-O8 -66°; hydrogen bond O8-H···N10 1.83 Å | 7.1
4: C1-Si2-C3-S4 -177°; Si2-C3-S4-H19 -65°; C1-Si2-C5-C6 -36°; Si2-C5-C6-C7 -71°; C5-C6-C7-O8 71°; hydrogen bond N13-H···O8 1.90 Å | 12.7
5: C1-Si2-C3-S4 -56°; Si2-C3-S4-H19 62°; C1-Si2-C5-C6 -36°; Si2-C5-C6-C7 -62°; C5-C6-C7-O8 -56°; hydrogen bond N13-H···O8 1.89 Å | 13.8

FCCC[C@H](F)Br

1: F1-C2-C3-C4 -61°; C2-C3-C4-C5 176°; C3-C4-C5-F6 -175° | 0.0
2: F1-C2-C3-C4 53°; C2-C3-C4-C5 52°; C3-C4-C5-F6 179° | 1.1
3: F1-C2-C3-C4 65°; C2-C3-C4-C5 -75°; C3-C4-C5-F6 -61° | 2.2
4: F1-C2-C3-C4 -61°; C2-C3-C4-C5 -180°; C3-C4-C5-F6 -62° | 2.2
5: F1-C2-C3-C4 -58°; C2-C3-C4-C5 -73°; C3-C4-C5-F6 63° | 3.6

OCc1ccc2c(n1)CCC2

1: H12-O1-C2-C3 0°; O1-C2-C3-C4 180°; hydrogen bond O1-H···N8 1.97 Å | 0.0
2: H12-O1-C2-C3 -179°; O1-C2-C3-C4 0° | 9.7

O=C(O)COC(=O)CC(=O)O

1: O1-C2-O3-H12 1°; O1-C2-C4-O5 0°; C2-C4-O5-C6 -73°; C4-O5-C6-O7 -8°; O5-C6-C8-C9 158°; hydrogen bond O11-H···O7 1.78 Å | 0.0
2: O1-C2-O3-H12 0°; O1-C2-C4-O5 -5°; C2-C4-O5-C6 -75°; C4-O5-C6-O7 0°; O5-C6-C8-C9 78° | 1.5
3: O1-C2-O3-H12 0°; O1-C2-C4-O5 -4°; C2-C4-O5-C6 -73°; C4-O5-C6-O7 -6°; O5-C6-C8-C9 171° | 3.4
4: O1-C2-O3-H12 0°; O1-C2-C4-O5 -7°; C2-C4-O5-C6 -74°; C4-O5-C6-O7 -3°; O5-C6-C8-C9 -42° | 6.1
5: O1-C2-O3-H12 -2°; O1-C2-C4-O5 172°; C2-C4-O5-C6 -73°; C4-O5-C6-O7 -2°; O5-C6-C8-C9 176° | 7.4

C=NC(=O)Cc1ccc(C#N)cc1

1: C1-N2-C3-O4 -66°; N2-C3-C5-C6 -73°; C3-C5-C6-C7 100° | 0.0
2: C1-N2-C3-O4 -59°; N2-C3-C5-C6 -71°; C3-C5-C6-C7 -76° | 0.1
3: C1-N2-C3-O4 52°; N2-C3-C5-C6 170°; C3-C5-C6-C7 66° | 2.0

FC(F)(F)O[C@H]1CC[C@H]2CCCC[C@H]2S1

1: F1-C2-O5-C6 174°; C2-O5-C6-C7 144° | 0.0
2: F1-C2-O5-C6 -63°; C2-O5-C6-C7 138° | 9.6
3: F1-C2-O5-C6 60°; C2-O5-C6-C7 115° | 13.7
4: F1-C2-O5-C6 161°; C2-O5-C6-C7 68° | 17.1